Calculated proton affinities of CC(=O)OCOC(=O)C(O)C(=O)O (gas phase, 298.15 K, machine-learned potential, ±0.6 kcal/mol)

ion formed: atom | proton affinity (kcal/mol)
CC(=[OH+])OCOC(=O)C(O)C(=O)O: O | 199.3
CC(=O)OCOC(=[OH+])C(O)C(=O)O: O | 199.2
CC(=O)OCOC(=O)C(O)C(O)=[OH+]: O | 198.1
CC(=O)OCOC(=O)C([OH2+])C(=O)O: O | 196.0
CC(=O)OC[OH+]C(=O)C(O)C(=O)O: O | 184.6
CC(=O)OCOC(=O)C(O)C(=O)[OH2+]: O | 184.5